Heats of reaction, calculated (isolated molecules, 298.15 K, ±1.7 to 4 kJ/mol)

reaction: type, reaction enthalpy (kJ/mol), Gibbs energy of reaction (kJ/mol)
- N#CCS + C = C#N + CCS: exchange of groups with methane, 23.2, 22.0
- CC(=O)OOC(=O)CN(C)C + C = CC(=O)OOC=O + CCN(C)C: exchange of groups with methane, 36.7, 26.3
- COC1CCCCC1 + ClCl = ClCOC1CCCCC1 + Cl: chlorination of a saturated carbon, -138.2, -134.8
- CC(C)c1cccc(C(=O)CC(C)(C)C)c1 + C#N = CC(C)c1cccc(C(O)(C#N)CC(C)(C)C)c1: addition of hydrogen cyanide to the carbonyl group, -28.6, 20.8
- CC(=O)Nc1coc(Cl)n1 + ClCl = CC(=O)Nc1nc(Cl)oc1Cl + Cl: chlorination of the aromatic ring, -84.2, -83.0
- FCc1cccc(-c2ccco2)c1 + O[N+](=O)[O-] = O=[N+]([O-])c1ccoc1-c1cccc(CF)c1 + O: nitration of the aromatic ring with nitric acid, -104.3, -96.9
- COC(=O)C(NC(=O)c1ccccc1)C(C)C + ClCl = COC(=O)C(NC(=O)c1ccccc1)C(C)CCl + Cl: chlorination of a saturated carbon, -115.5, -111.9
- O=[N+]([O-])OC[SiH3] + ClCl = O=[N+]([O-])OC([SiH3])Cl + Cl: chlorination of a saturated carbon, -118.0, -115.3
- OB(O)CBr + ClCl = OB(O)C(Cl)Br + Cl: chlorination of a saturated carbon, -100.9, -98.7
- N#Cc1cccc(NCN)c1 + O[N+](=O)[O-] = N#Cc1ccc([N+](=O)[O-])c(NCN)c1 + O: nitration of the aromatic ring with nitric acid, -125.4, -119.0
- CC(C)c1[nH]ncc1C(=O)Nc1ccn(C(F)F)c1 + O = CC(C)c1[nH]ncc1C(=O)O + Nc1ccn(C(F)F)c1: hydrolysis of the C(=O)-N bond, 30.0, 20.1
- CC(=O)NC(C)(C)CC=O + C = CC(=O)NC(C)(C)C + CC=O: exchange of groups with methane, 12.2, 1.2